# Calculated bond dissociation enthalpies of C=COC(C=CCC)C(C)(C)C (gas phase, 298.15 K, ±0.5 kcal/mol)

bond	radicals formed	bond dissociation enthalpy (kcal/mol)
C-H	[CH]=COC(C=CCC)C(C)(C)C + [H]	112.4
C-H	C=[C]OC(C=CCC)C(C)(C)C + [H]	108.6
C-H	C=COC([C]=CCC)C(C)(C)C + [H]	108.5
C-H	C=COC(C=[C]CC)C(C)(C)C + [H]	107.9
C-H	[CH2]C(C)(C)C(C=CCC)OC=C + [H]	102.3
C-H	[CH2]CC=CC(OC=C)C(C)(C)C + [H]	101.8
C-O	[CH]=C + CCC=CC([O])C(C)(C)C	101.1
C-C	[CH]=CC(OC=C)C(C)(C)C + [CH2]C	101.1
C-C	C=CO[CH]C(C)(C)C + [CH]=CCC	98.7
C-C	C=COC(C=CCC)[C](C)C + [CH3]	86.8
C-H	C=CO[C](C=CCC)C(C)(C)C + [H]	84.7
C-H	C=COC(C=C[CH]C)C(C)(C)C + [H]	84.5
C-C	[CH2]C=CC(OC=C)C(C)(C)C + [CH3]	74.9
C-C	C=CO[CH]C=CCC + C[C](C)C	71.3
C-O	C=C[O] + CCC=C[CH]C(C)(C)C	54.9